Distorted molecules: computed positions (Å) and forces (eV/Å, ±0.009); atoms in the order of the SMILES, hydrogens last

CO[C@@](O)(Cc1ccc(Cl)cc1)S(C)(=O)=O

Energy above the relaxed shape: 1.77 eV

Positions:
C1 -2.05 1.84 1.54
O2 -1.50 0.73 0.78
C3 -0.70 -0.07 1.56
O4 -1.15 -0.40 2.81
C5 -0.51 -1.40 0.70
C6 -0.09 -1.33 -0.66
C7 -0.84 -0.70 -1.71
C8 -0.31 -0.57 -2.97
C9 0.88 -1.02 -3.23
Cl10 1.52 -0.89 -4.90
C11 1.71 -1.52 -2.32
C12 1.21 -1.66 -1.03
S13 1.01 0.64 1.73
C14 1.31 1.64 0.30
O15 1.97 -0.42 1.81
O16 0.83 1.38 2.93
H17 -2.69 1.49 2.31
H18 -1.21 2.46 2.00
H19 -2.57 2.37 0.80
H20 -0.86 0.33 3.42
H21 -0.01 -2.11 1.29
H22 -1.60 -1.86 0.70
H23 -1.92 -0.37 -1.42
H24 -1.05 -0.17 -3.81
H25 2.71 -1.90 -2.63
H26 1.83 -2.07 -0.18
H27 1.31 1.04 -0.51
H28 2.28 2.07 0.59
H29 0.52 2.41 0.33

Forces:
C1 2.20 -0.05 0.06
O2 -0.53 1.05 1.16
C3 1.21 -2.65 -2.30
O4 0.43 1.33 0.39
C5 -4.84 -0.01 1.99
C6 0.89 2.15 -3.57
C7 -1.97 -0.51 2.79
C8 -6.72 2.36 -1.49
C9 3.54 -0.16 -4.04
Cl10 -0.42 -0.03 0.60
C11 2.13 -1.65 1.64
C12 1.07 -1.30 2.06
S13 -0.19 -2.46 0.29
C14 -0.14 2.66 4.15
O15 -0.20 0.48 -0.70
O16 0.17 2.15 1.25
H17 -0.51 -0.28 0.51
H18 -1.08 -0.62 -0.61
H19 -0.78 1.04 -0.68
H20 -0.24 -1.02 -0.69
H21 1.40 -0.91 0.90
H22 1.62 1.01 0.06
H23 2.00 -0.46 -0.90
H24 2.02 -0.77 1.82
H25 -0.94 0.49 0.53
H26 -0.33 0.45 -1.30
H27 0.10 -1.84 -2.87
H28 -0.39 -0.10 -0.63
H29 0.54 -0.36 -0.43

O=C(O)/C=C\CBr

Energy above the relaxed shape: 0.18 eV

Positions:
O1 0.28 1.81 -0.24
C2 0.49 1.12 0.73
O3 1.19 1.58 1.84
C4 0.20 -0.32 0.92
C5 -0.38 -1.06 0.03
C6 -0.80 -0.69 -1.31
Br7 0.20 -1.81 -2.64
H8 1.40 2.51 1.65
H9 0.48 -0.68 1.92
H10 -0.56 -2.10 0.26
H11 -1.88 -0.86 -1.52
H12 -0.57 0.32 -1.60

Forces:
O1 0.00 -0.25 0.84
C2 1.11 0.46 0.21
O3 -0.76 -0.15 -1.04
C4 0.84 1.73 2.25
C5 -0.86 -2.10 -1.06
C6 -0.56 0.50 -1.55
Br7 -0.43 0.27 0.50
H8 -0.02 -0.02 0.01
H9 -0.18 -0.04 -0.73
H10 0.00 -0.03 0.16
H11 0.76 -0.26 0.24
H12 0.09 -0.10 0.16

CO[C@@](O)(CCl)C[N+](=O)[O-]

Energy above the relaxed shape: 0.16 eV

Positions:
C1 -1.58 0.54 1.41
O2 -0.62 -0.32 0.82
C3 0.10 0.22 -0.24
O4 -0.71 0.60 -1.31
C5 0.85 1.51 0.11
Cl6 1.85 1.34 1.56
C7 1.09 -0.88 -0.62
N8 0.37 -2.16 -0.90
O9 -0.55 -2.11 -1.71
O10 0.74 -3.16 -0.32
H11 -2.28 1.05 0.58
H12 -1.09 1.32 2.01
H13 -2.18 -0.08 2.07
H14 -1.03 -0.22 -1.72
H15 1.49 1.79 -0.72
H16 0.13 2.30 0.28
H17 1.78 -1.08 0.19
H18 1.61 -0.62 -1.54

Forces:
C1 -1.32 0.94 -1.70
O2 -0.13 0.11 0.02
C3 -0.01 0.00 -0.05
O4 0.05 0.02 0.03
C5 0.03 -0.02 0.00
Cl6 0.00 0.00 -0.01
C7 -0.01 0.01 0.01
N8 -0.01 0.01 0.00
O9 0.00 0.00 0.00
O10 0.01 -0.02 0.01
H11 1.53 -1.09 1.86
H12 -0.04 0.03 -0.09
H13 -0.06 0.02 -0.07
H14 -0.01 -0.03 -0.02
H15 -0.01 0.00 0.00
H16 -0.02 0.02 0.01
H17 0.00 0.00 -0.01
H18 0.00 0.00 0.01

N=C(F)CCCO

Energy above the relaxed shape: 1.08 eV

Positions:
N1 -0.47 1.91 0.70
C2 -1.23 0.92 0.40
F3 -2.20 0.36 1.12
C4 -0.88 0.07 -0.88
C5 0.04 -1.08 -0.47
C6 1.35 -0.73 0.22
O7 2.01 0.37 -0.37
H8 -0.84 2.26 1.55
H9 -1.76 -0.29 -1.25
H10 -0.32 0.78 -1.50
H11 0.34 -1.69 -1.43
H12 -0.54 -1.85 0.03
H13 1.01 -0.42 1.38
H14 1.97 -1.53 0.37
H15 1.51 1.21 -0.07

Forces:
N1 -1.49 -1.19 -0.35
C2 2.40 -1.26 -2.84
F3 -0.17 0.66 0.51
C4 1.96 2.02 3.06
C5 0.99 -2.25 -2.75
C6 -3.62 3.74 3.33
O7 -0.85 1.24 0.59
H8 -0.01 0.99 1.48
H9 -1.88 -0.70 -1.37
H10 -0.45 -0.35 -0.32
H11 -0.58 1.46 1.33
H12 0.05 0.16 0.71
H13 1.01 -0.70 -2.56
H14 1.70 -1.92 -0.19
H15 0.96 -1.89 -0.63

COC(S)(COC(C)=O)OC

Energy above the relaxed shape: 2.76 eV

Positions:
C1 -1.04 -2.21 0.07
O2 -0.18 -1.07 -0.06
C3 -0.21 -0.40 1.19
S4 0.20 -1.34 2.80
C5 0.89 0.62 1.11
O6 0.96 1.13 -0.25
C7 1.57 0.76 -1.18
C8 1.31 1.42 -2.52
O9 2.57 -0.01 -0.97
O10 -1.40 0.15 1.60
C11 -1.99 0.92 0.55
H12 -0.95 -2.76 -0.83
H13 -2.06 -1.86 0.06
H14 -0.97 -2.89 1.07
H15 1.31 -1.85 2.31
H16 0.85 1.47 1.82
H17 1.97 0.30 1.14
H18 0.37 0.97 -2.83
H19 2.12 1.09 -3.18
H20 1.12 2.51 -2.50
H21 -2.98 1.04 0.74
H22 -1.50 1.85 0.60
H23 -2.00 0.48 -0.32

Forces:
C1 -0.64 -1.07 1.41
O2 -0.84 -0.98 2.88
C3 1.79 0.16 1.09
S4 -0.49 0.27 -0.86
C5 3.62 0.50 -1.10
O6 -8.21 5.37 6.41
C7 9.39 -4.21 -4.42
C8 -0.10 -0.56 0.18
O9 -2.14 1.12 -1.75
O10 -0.92 -0.79 -1.05
C11 1.76 1.35 3.95
H12 0.53 -0.83 -0.58
H13 -0.69 0.26 0.25
H14 0.47 1.79 -2.52
H15 0.56 -0.28 -0.11
H16 -0.68 -0.46 -0.65
H17 -1.29 -0.87 0.85
H18 -0.34 -0.12 -0.56
H19 -0.46 0.48 0.13
H20 0.50 -0.71 0.26
H21 -3.09 0.53 1.35
H22 0.37 1.26 -0.71
H23 0.90 -2.23 -4.44

COc1ccc(C[SiH2]c2cccs2)cc1

Energy above the relaxed shape: 0.29 eV

Positions:
C1 4.22 -0.34 0.74
O2 3.57 -1.09 -0.27
C3 2.21 -1.19 -0.17
C4 1.45 -0.63 0.84
C5 0.06 -0.80 0.83
C6 -0.58 -1.53 -0.17
C7 -2.08 -1.65 -0.20
Si8 -2.84 -0.19 -1.10
C9 -2.35 1.39 -0.27
C10 -1.25 2.17 -0.55
C11 -1.06 3.24 0.36
C12 -2.02 3.27 1.33
S13 -3.14 1.99 1.13
C14 0.21 -2.08 -1.18
C15 1.64 -1.95 -1.25
H16 4.05 -0.77 1.73
H17 5.28 -0.37 0.50
H18 3.88 0.70 0.73
H19 1.90 -0.06 1.64
H20 -0.52 -0.35 1.63
H21 -2.48 -1.69 0.81
H22 -2.38 -2.57 -0.70
H23 -2.33 -0.15 -2.49
H24 -4.32 -0.31 -1.10
H25 -0.59 1.97 -1.38
H26 -0.26 3.97 0.30
H27 -2.14 3.97 2.14
H28 -0.26 -2.64 -1.98
H29 2.20 -2.35 -1.97

Forces:
C1 0.04 0.03 -0.01
O2 0.11 0.15 0.21
C3 0.09 -0.96 -1.50
C4 -0.07 -0.15 -0.21
C5 0.00 0.00 0.01
C6 0.30 0.00 -0.05
C7 -0.01 -0.01 -0.02
Si8 0.00 0.00 -0.01
C9 0.01 0.02 0.01
C10 -0.02 -0.03 -0.01
C11 0.00 0.01 0.01
C12 -0.02 0.01 0.03
S13 0.02 0.00 -0.01
C14 1.63 -0.28 -0.74
C15 -4.09 2.78 5.05
H16 0.00 -0.01 0.01
H17 0.00 0.01 0.01
H18 0.00 -0.01 0.00
H19 0.03 -0.02 -0.04
H20 0.00 0.00 0.00
H21 0.02 0.00 -0.01
H22 0.00 0.00 0.01
H23 0.00 0.00 0.00
H24 0.00 0.00 0.00
H25 0.00 0.01 0.00
H26 0.01 0.00 -0.01
H27 0.00 -0.02 -0.02
H28 -0.16 -0.01 0.02
H29 2.12 -1.52 -2.74